## Calculated conformers (isolated molecules, atoms numbered as in the SMILES, hydrogens last, ±0.1 kcal/mol)

### C=C/C=C(\C#N)C(=O)C(F)F

conformer: shape | ΔE (kcal/mol)
- 1: C1-C2-C3-C4 -180°; C3-C4-C7-O8 -180°; C4-C7-C9-F10 -59° | 0.00
- 2: C1-C2-C3-C4 -180°; C3-C4-C7-O8 1°; C4-C7-C9-F10 59° | 0.36
- 3: C1-C2-C3-C4 179°; C3-C4-C7-O8 179°; C4-C7-C9-F10 179° | 2.47
- 4: C1-C2-C3-C4 -13°; C3-C4-C7-O8 179°; C4-C7-C9-F10 61° | 3.83
- 5: C1-C2-C3-C4 -11°; C3-C4-C7-O8 -1°; C4-C7-C9-F10 -58° | 4.04

### COP(=O)(OC)OCCN

- 1: C1-O2-P3-O4 48°; O2-P3-O5-C6 172°; O2-P3-O7-C8 -97°; P3-O7-C8-C9 74°; O7-C8-C9-N10 60° | 0.00
- 2: C1-O2-P3-O4 47°; O2-P3-O5-C6 -76°; O2-P3-O7-C8 -47°; P3-O7-C8-C9 156°; O7-C8-C9-N10 -61° | 0.28
- 3: C1-O2-P3-O4 -42°; O2-P3-O5-C6 89°; O2-P3-O7-C8 168°; P3-O7-C8-C9 85°; O7-C8-C9-N10 -82°; hydrogen bond N10-H···O4 2.07 Å | 0.34
- 4: C1-O2-P3-O4 42°; O2-P3-O5-C6 168°; O2-P3-O7-C8 -81°; P3-O7-C8-C9 176°; O7-C8-C9-N10 -61° | 0.42
- 5: C1-O2-P3-O4 -43°; O2-P3-O5-C6 82°; O2-P3-O7-C8 -166°; P3-O7-C8-C9 -177°; O7-C8-C9-N10 -63° | 0.68

### C[C@H]1CC[C@H](C(N)=O)C1

- 1: C4-C5-C6-N7 141°; C5-C6-N7-H19 174° | 0.00
- 2: C4-C5-C6-N7 148°; C5-C6-N7-H19 174° | 0.00
- 3: C4-C5-C6-N7 86°; C5-C6-N7-H19 -170° | 0.09
- 4: C4-C5-C6-N7 -80°; C5-C6-N7-H19 7° | 1.73
- 5: C4-C5-C6-N7 -42°; C5-C6-N7-H19 -6° | 2.41

### C#C[C@H]1CC[C@@H]2CC[C@H]2N1

- 1: C2 on C3 equatorial; C7 on C6 equatorial; C8 on C9 equatorial | 0.00
- 2: differs in other angles | 4.51

### C#C[C@H]1CC[C@@H]2CC[C@@H]2N1

- 1: C2 on C3 axial; C7 on C6 axial; C8 on C9 axial | 0.00
- 2: differs in other angles | 1.00
- 3: C2 on C3 axial; C7 on C6 axial; C8 on C9 axial | 2.26
- 4: differs in other angles | 2.68
- 5: differs in other angles | 3.08

### CS(=O)(=O)[C@H]1C[N@]1Cc1ccccc1

- 1: C1-S2-C5-C6 -127°; C6-N7-C8-C9 -148°; N7-C8-C9-C10 -71° | 0.00
- 2: C1-S2-C5-C6 -128°; C6-N7-C8-C9 87°; N7-C8-C9-C10 31° | 1.73
- 3: C1-S2-C5-C6 -126°; C6-N7-C8-C9 86°; N7-C8-C9-C10 61° | 1.87